Distorted molecules, computed positions (Å) and forces (kcal/mol/Å, ±0.2). Atoms in the order of the SMILES, hydrogens last

# C=C(C)C[C@@H](Cl)CC#N

Energy above the relaxed shape: 12.8 kcal/mol

atom,x (Å),y (Å),z (Å),Fx (kcal/mol/Å),Fy (kcal/mol/Å),Fz (kcal/mol/Å)
C1,0.047,-2.035,-0.326,-72.4,-5.1,-47.7
C2,0.736,-0.894,-0.259,-5.7,0.5,-4.5
C3,1.991,-0.763,0.553,1.0,-0.9,0.3
C4,0.279,0.330,-1.007,0.4,1.0,-0.2
C5,-0.187,1.438,-0.070,0.3,0.4,0.1
Cl6,-0.664,2.868,-1.035,0.1,-0.1,-0.1
C7,-1.347,1.023,0.830,-0.1,-0.3,-0.2
C8,-2.476,0.484,0.072,-0.4,-0.2,-0.2
N9,-3.349,0.035,-0.538,0.1,0.3,0.2
H10,0.376,-2.919,0.203,-3.3,-1.7,-1.7
H11,-1.039,-2.125,-1.032,80.7,6.8,52.8
H12,2.815,-0.403,-0.067,-0.6,-0.5,0.0
H13,2.277,-1.718,0.989,0.2,0.1,0.2
H14,1.871,-0.045,1.366,-0.3,0.2,0.2
H15,-0.541,0.078,-1.679,0.1,-0.4,0.2
H16,1.095,0.727,-1.614,0.1,0.1,0.2
H17,0.627,1.780,0.565,0.0,0.0,0.1
H18,-1.687,1.874,1.417,0.0,0.1,0.2
H19,-1.001,0.247,1.514,-0.1,0.0,-0.1

# FC(F)(F)c1ccc([C@@H]2C[C@H]2C2CC2)cc1

Energy above the relaxed shape: 271.3 kcal/mol

atom,x (Å),y (Å),z (Å),Fx (kcal/mol/Å),Fy (kcal/mol/Å),Fz (kcal/mol/Å)
F1,-1.091,-2.621,-4.474,89.2,-257.3,-78.3
C2,-1.427,-1.568,-4.159,-45.7,270.1,-36.8
F3,-2.727,-1.503,-4.219,-59.2,-8.0,56.1
F4,-1.279,-0.639,-5.332,36.2,-18.4,21.9
C5,-0.633,-0.993,-3.050,-432.2,208.3,-108.8
C6,0.309,-1.490,-2.618,474.3,-213.8,165.0
C7,1.021,-1.101,-1.361,-110.5,61.5,-2.5
C8,0.330,-0.129,-0.453,39.0,-72.7,-111.8
C9,0.822,0.352,0.791,40.2,18.1,-10.5
C10,1.828,-0.598,1.612,-95.9,417.4,150.8
C11,0.348,-0.323,2.000,85.6,128.1,78.5
C12,0.202,0.698,3.255,-2.3,-25.0,-43.1
C13,0.906,2.157,3.077,-376.3,-208.0,397.8
C14,-0.615,1.968,3.126,-40.8,-2.3,-92.8
C15,-0.816,0.414,-0.996,-93.0,-11.9,-64.9
C16,-1.391,-0.017,-2.280,-11.8,6.2,47.9
H17,0.987,-2.269,-3.263,-44.2,37.5,36.5
H18,2.006,-1.366,-1.209,38.9,-20.6,11.6
H19,1.002,1.516,0.567,-6.3,-58.7,39.8
H20,1.987,-1.343,1.257,80.5,-359.8,-174.9
H21,2.691,0.041,1.957,-30.5,-26.2,7.3
H22,-0.263,-1.119,2.073,-50.0,-56.2,-11.1
H23,0.074,0.011,4.175,17.3,46.3,-22.2
H24,1.409,2.363,2.479,302.8,130.1,-393.0
H25,1.050,2.456,4.007,49.3,35.9,86.7
H26,-1.009,2.257,2.030,6.7,-28.9,56.2
H27,-1.422,2.178,3.900,44.0,9.4,-16.0
H28,-1.534,1.031,-0.424,20.9,-3.3,-1.0
H29,-2.559,0.140,-2.529,73.6,2.3,12.0